Deprotonation enthalpy by substituent (calculated, isolated molecules, 298.15 K, machine-learned potential, ±0.02 eV):

substituent: molecule, product, deprotonation enthalpy (eV)
- 4-nitrophenyl: O=[N+]([O-])c1ccc(-c2cnc[nH]2)cc1, O=[N+]([O-])c1ccc(-c2cnc[n-]2)cc1, 14.220
- cyano: N#Cc1cnc[nH]1, N#Cc1cnc[n-]1, 14.274
- 4-cyanophenyl: N#Cc1ccc(-c2cnc[nH]2)cc1, N#Cc1ccc(-c2cnc[n-]2)cc1, 14.298
- 4-(trifluoromethyl)phenyl: FC(F)(F)c1ccc(-c2cnc[nH]2)cc1, FC(F)(F)c1ccc(-c2cnc[n-]2)cc1, 14.440
- trifluoromethoxy: FC(F)(F)Oc1cnc[nH]1, FC(F)(F)Oc1cnc[n-]1, 14.476
- 4-pyridyl: c1cc(-c2cnc[nH]2)ccn1, c1cc(-c2cnc[n-]2)ccn1, 14.487
- methylsulfinyl: CS(=O)c1cnc[nH]1, CS(=O)c1cnc[n-]1, 14.489
- bromo: Brc1cnc[nH]1, Brc1cnc[n-]1, 14.632
- acetoxy: CC(=O)Oc1cnc[nH]1, CC(=O)Oc1cnc[n-]1, 14.639
- chloro: Clc1cnc[nH]1, Clc1cnc[n-]1, 14.663
- 4-fluorophenyl: Fc1ccc(-c2cnc[nH]2)cc1, Fc1ccc(-c2cnc[n-]2)cc1, 14.667
- cyanomethyl: N#CCc1cnc[nH]1, N#CCc1cnc[n-]1, 14.667
- acetyl: CC(=O)c1cnc[nH]1, CC(=O)c1cnc[n-]1, 14.673
- carboxy: O=C(O)c1cnc[nH]1, O=C(O)c1cnc[n-]1, 14.680
- difluoromethyl: FC(F)c1cnc[nH]1, FC(F)c1cnc[n-]1, 14.697
- 2-thienyl: c1csc(-c2cnc[nH]2)c1, c1csc(-c2cnc[n-]2)c1, 14.703
- acetamido: CC(=O)Nc1cnc[nH]1, CC(=O)Nc1cnc[n-]1, 14.770
- chloromethyl: ClCc1cnc[nH]1, ClCc1cnc[n-]1, 14.775
- ethynyl: C#Cc1cnc[nH]1, C#Cc1cnc[n-]1, 14.788
- dihydroxyboryl: OB(O)c1cnc[nH]1, OB(O)c1cnc[n-]1, 14.795
- 2-furyl: c1coc(-c2cnc[nH]2)c1, c1coc(-c2cnc[n-]2)c1, 14.811
- 4-methylphenyl: Cc1ccc(-c2cnc[nH]2)cc1, Cc1ccc(-c2cnc[n-]2)cc1, 14.813
- mercapto: Sc1cnc[nH]1, Sc1cnc[n-]1, 14.829
- 4-methoxyphenyl: COc1ccc(-c2cnc[nH]2)cc1, COc1ccc(-c2cnc[n-]2)cc1, 14.834
- fluoromethyl: FCc1cnc[nH]1, FCc1cnc[n-]1, 14.848
- hydroxymethyl: OCc1cnc[nH]1, OCc1cnc[n-]1, 14.866
- 4-aminophenyl: Nc1ccc(-c2cnc[nH]2)cc1, Nc1ccc(-c2cnc[n-]2)cc1, 14.899
- hydroxy: Oc1cnc[nH]1, Oc1cnc[n-]1, 14.901
- propynyl: CC#Cc1cnc[nH]1, CC#Cc1cnc[n-]1, 14.933
- methoxymethyl: COCc1cnc[nH]1, COCc1cnc[n-]1, 14.990
- benzyl: c1ccc(Cc2cnc[nH]2)cc1, c1ccc(Cc2cnc[n-]2)cc1, 15.005
- methoxy: COc1cnc[nH]1, COc1cnc[n-]1, 15.017
- dimethylamino: CN(C)c1cnc[nH]1, CN(C)c1cnc[n-]1, 15.042
- cyclobutyl: c1ncc(C2CCC2)[nH]1, c1ncc(C2CCC2)[n-]1, 15.055
- tert-butyl: CC(C)(C)c1cnc[nH]1, CC(C)(C)c1cnc[n-]1, 15.061
- cyclopropyl: c1ncc(C2CC2)[nH]1, c1ncc(C2CC2)[n-]1, 15.074
- isopropyl: CC(C)c1cnc[nH]1, CC(C)c1cnc[n-]1, 15.094
- allyl: C=CCc1cnc[nH]1, C=CCc1cnc[n-]1, 15.097
- amino: Nc1cnc[nH]1, Nc1cnc[n-]1, 15.124
- ethyl: CCc1cnc[nH]1, CCc1cnc[n-]1, 15.137